Conformers, calculated (isolated molecules, atoms numbered as in the SMILES, hydrogens last, ±0.004 eV)

O/C=C(/Oc1ccccc1)C1CC1:

conformer: shape | energy above the lowest (eV)
1: H14-O1-C2-C3 2°; C2-C3-O4-C5 -122°; C3-O4-C5-C6 23°; C2-C3-C11-C12 -126° | 0.000
2: H14-O1-C2-C3 -1°; C2-C3-O4-C5 118°; C3-O4-C5-C6 -23°; C2-C3-C11-C12 56° | 0.000
3: H14-O1-C2-C3 -1°; C2-C3-O4-C5 100°; C3-O4-C5-C6 161°; C2-C3-C11-C12 -121° | 0.046
4: H14-O1-C2-C3 -177°; C2-C3-O4-C5 123°; C3-O4-C5-C6 158°; C2-C3-C11-C12 56° | 0.111

O/C=C(\Oc1ccccc1)C1CC1:

1: H14-O1-C2-C3 -1°; C2-C3-O4-C5 -118°; C3-O4-C5-C6 25°; C2-C3-C11-C12 -33° | 0.000
2: H14-O1-C2-C3 5°; C2-C3-O4-C5 94°; C3-O4-C5-C6 171°; C2-C3-C11-C12 137° | 0.003
3: H14-O1-C2-C3 -5°; C2-C3-O4-C5 -110°; C3-O4-C5-C6 -145°; C2-C3-C11-C12 28° | 0.021

O/C=C(\c1ccc(F)cc1)C1CC1:

1: H14-O1-C2-C3 -4°; C2-C3-C4-C5 133°; C2-C3-C11-C12 -21° | 0.000
2: H14-O1-C2-C3 -5°; C2-C3-C4-C5 -50°; C2-C3-C11-C12 108° | 0.015
3: H14-O1-C2-C3 -178°; C2-C3-C4-C5 169°; C2-C3-C11-C12 39° | 0.079
4: H14-O1-C2-C3 0°; C2-C3-C4-C5 90°; C2-C3-C11-C12 36° | 0.145

OC/C(=C/F)C1CC1:

1: H9-O1-C2-C3 -55°; O1-C2-C3-C4 119°; C2-C3-C6-C7 143° | 0.000
2: H9-O1-C2-C3 66°; O1-C2-C3-C4 122°; C2-C3-C6-C7 -58° | 0.034
3: H9-O1-C2-C3 -165°; O1-C2-C3-C4 -116°; C2-C3-C6-C7 73° | 0.045
4: H9-O1-C2-C3 178°; O1-C2-C3-C4 -2°; C2-C3-C6-C7 70° | 0.050
5: H9-O1-C2-C3 170°; O1-C2-C3-C4 110°; C2-C3-C6-C7 142° | 0.070

OC/C(=C\F)C1CC1:

1: H9-O1-C2-C3 -65°; O1-C2-C3-C4 118°; C2-C3-C6-C7 -83° | 0.000
2: H9-O1-C2-C3 -66°; O1-C2-C3-C4 103°; C2-C3-C6-C7 148° | 0.030
3: H9-O1-C2-C3 -176°; O1-C2-C3-C4 -125°; C2-C3-C6-C7 151° | 0.037

OC/C(=C/c1ccc(F)cc1)C1CC1:

1: H15-O1-C2-C3 -70°; O1-C2-C3-C4 -4°; C3-C4-C5-C6 -143°; C2-C3-C12-C13 -136° | 0.000
2: H15-O1-C2-C3 180°; O1-C2-C3-C4 -4°; C3-C4-C5-C6 144°; C2-C3-C12-C13 66° | 0.006
3: H15-O1-C2-C3 166°; O1-C2-C3-C4 121°; C3-C4-C5-C6 -143°; C2-C3-C12-C13 -66° | 0.022